# Tautomers, computed (gas phase, 298.15 K, machine-learned potential, ±2 kJ/mol)

| tautomer A | tautomer B | ΔH (A to B) (kJ/mol) | ΔG (A to B) (kJ/mol) |
| --- | --- | --- | --- |
| COCOC(O)=NCOC(C)=O | COCOC(=O)NCOC(C)=O | -77 | -80 |
| C=C(O)OCN=C(O)OCOC | COCOC(=O)NCOC(C)=O | -197 | -203 |
| C=C(O)OCNC(=O)OCOC | COCOC(=O)NCOC(C)=O | -119 | -120 |
| COCOC(O)=NCS | COCOC(=O)NCS | -83 | -84 |
| COCOC(O)=NCSC | COCOC(=O)NCSC | -77 | -79 |
| COCOC(O)=NC=[N+]([O-])O | COCOC(=O)NC[N+](=O)[O-] | -95 | -98 |
| COCOC(=O)NC=[N+]([O-])O | COCOC(=O)NC[N+](=O)[O-] | -49 | -46 |
| COCOC(O)=NC[N+](=O)[O-] | COCOC(=O)NC[N+](=O)[O-] | -80 | -82 |
| COCOC(O)=NCc1ccccc1 | COCOC(=O)NCc1ccccc1 | -89 | -87 |
| CS(=O)(=O)CN=C(O)OCBr | CS(=O)(=O)CNC(=O)OCBr | -66 | -70 |